## Dissociation curves, calculated (gas phase, molecules kept rigid in the shapes that they have in contact, zero with the same shapes far apart, from a machine-learned potential, ±0.4 kJ/mol)

### NC(=S)CBr and methylamine (CN), H···N

distance (Å): energy (kJ/mol)
1.47: -20
1.67: -43
1.87: -48
2.07: -45
2.27: -40
2.57: -30
2.87: -22
3.37: -13
3.87: -8
4.87: -3
5.87: -1
7.87: 0

### OC(O)CCCl and ethylene (C=C), C···C

3.06: -7
3.26: -15
3.46: -17
3.66: -16
3.86: -14
4.16: -10
4.46: -7
4.96: -4
5.46: -3
6.46: -1
7.46: 0
9.46: 0

### O=CCCCl and aniline (Nc1ccccc1), Cl···N

3.21: -20
3.41: -26
3.61: -28
3.81: -27
4.01: -25
4.31: -20
4.61: -16
5.11: -11
5.61: -7
6.61: -3
7.61: -2
9.61: -1

### CB(C)CO and OC=O, O···H

1.34: -5
1.54: -31
1.74: -36
1.94: -34
2.14: -29
2.44: -21
2.74: -15
3.24: -8
3.74: -5
4.74: -2
5.74: -1
7.74: 0